**Calculated deprotonation enthalpies (gas phase, 298.15 K, ±0.6 kcal/mol)**

COC(=O)CCC(C)[N+](=O)[O-]:

ion formed: atom, deprotonation enthalpy (kcal/mol)
- COC(=O)CC[C-](C)[N+](=O)[O-]: C, 353.7
- COC(=O)[CH-]CC(C)[N+](=O)[O-]: C, 359.6

N#CCOC(=O)NCc1ccccc1:

- N#CCOC(=O)[N-]Cc1ccccc1: N, 344.4
- N#C[CH-]OC(=O)NCc1ccccc1: C, 366.4